Geometry, computed (isolated molecules, Å, at the energy minimum)

C=C(C)/C=C/[C@H]1C[C@H]1C(=C)C, C11H16:

27
C11H16
C -1.926 -1.209 1.404
C 0.229 -0.761 0.066
H -1.030 1.477 -1.451
H 0.475 0.063 0.727
H 0.912 -2.106 -1.388
C -1.983 1.221 0.446
C -1.833 1.931 -0.867
H -1.393 -2.038 -0.583
H 3.115 -2.236 -2.264
H 2.391 1.209 -0.124
C 1.174 -1.282 -0.731
H -1.608 2.902 1.657
H -1.614 2.987 -0.728
H 4.453 -1.092 -1.698
C -1.839 1.847 1.616
H 2.825 0.070 1.140
H -2.747 1.841 -1.458
C 2.559 -0.824 -0.793
H -1.390 -0.837 2.264
C -2.290 -0.230 0.338
H -2.602 -2.026 1.604
H -1.959 1.324 2.554
C 3.425 -1.416 -1.630
C -1.163 -1.228 0.097
H 4.030 0.548 -0.061
C 2.979 0.314 0.088
H -3.189 -0.448 -0.226

Rotational constants (GHz): 1.824, 0.562, 0.507

C=C(C)/C=C/[C@H]1C[C@@H]1C(=C)C, C11H16:

27
C11H16
H 4.451 -2.284 1.512
H -0.262 1.390 -2.589
H 4.053 -1.832 -0.237
H 2.322 0.019 3.018
H -0.406 1.944 -0.203
C -3.485 0.505 0.041
H -1.252 -0.927 -0.789
C 2.360 -1.018 2.683
H -3.015 0.920 0.935
C 0.765 0.276 0.552
C -0.102 0.580 -1.893
H 2.174 -0.513 -0.783
C -3.026 1.429 -2.218
H -3.621 -0.563 0.221
C 1.867 -0.426 0.254
C 2.721 -1.100 1.229
H -2.398 1.567 -3.086
H 3.090 -1.549 3.290
H 0.470 0.381 1.591
C 3.802 -1.776 0.813
H 0.595 -0.174 -2.228
C -1.262 0.122 -1.064
H -4.464 0.962 -0.084
H 1.377 -1.454 2.865
C -2.614 0.727 -1.160
H -4.010 1.876 -2.238
C -0.131 0.921 -0.431

Rotational constants (GHz): 2.775, 0.434, 0.393

C=C(C)/C=C\[C@H]1C[C@@H]1C(=C)C, C11H16:

27
C11H16
C -1.588 -2.025 0.338
H -1.449 3.993 -0.811
C -0.320 -4.135 0.225
H -0.509 0.964 -2.245
H -1.610 -1.300 -0.476
H 2.378 -0.614 0.697
H 0.213 2.117 2.030
C 0.955 1.632 -0.003
C -0.213 2.013 -2.195
H -1.726 -1.479 1.271
H 1.837 -2.820 0.461
H -2.429 -2.704 0.213
H -0.602 0.242 0.672
C 0.467 0.365 0.688
C -0.030 2.438 -0.767
H 0.726 2.104 -2.744
C 0.956 1.555 1.485
H -0.563 3.759 0.793
H 1.920 1.523 -0.486
H 0.595 -4.711 0.230
C 0.998 -2.133 0.481
C -0.300 -2.797 0.346
H -0.966 2.616 -2.698
C 1.316 -0.833 0.622
C -0.718 3.448 -0.230
H -1.251 -4.674 0.120
H 1.910 1.454 1.983

Rotational constants (GHz): 2.022, 0.531, 0.485

C=C(C)/C=C/[C@H]1C[C@H]1COC, C10H16O:

27
C10H16O
C -3.623 -1.244 -0.255
C 0.784 -0.044 1.526
H -2.463 -2.111 -2.398
O 1.936 2.412 -0.644
H 0.260 1.652 -1.599
H 2.121 0.370 -0.894
H 2.511 -1.318 0.996
H -0.997 -2.561 -1.520
H -4.053 -0.867 0.662
C -2.296 -1.223 -0.457
H 0.259 0.235 2.431
H -1.895 -0.302 1.466
C 2.417 1.163 -0.196
C -1.412 -0.678 0.569
H -0.023 2.253 0.045
H -1.129 -0.964 -2.240
H -4.299 -1.637 -1.001
H 2.182 1.614 1.917
H 0.414 -0.987 -0.414
C 0.543 2.421 -0.873
C 1.993 0.820 1.206
C -0.076 -0.607 0.475
H 0.297 3.400 -1.275
C -1.691 -1.745 -1.726
C 2.184 -0.576 1.712
H 2.551 -0.720 2.716
H 3.503 1.246 -0.230

Rotational constants (GHz): 1.658, 0.577, 0.493